A relaxed molecule: calculated positions (Å); atoms in the order of the SMILES, hydrogens last

atom x y z
N1 -0.21 -0.84 -2.75
C2 -0.57 -0.55 -1.68
C3 -1.03 -0.20 -0.36
C4 -0.37 0.90 0.45
C5 1.13 0.87 0.21
C6 1.24 -0.42 0.59
C7 -0.24 -0.55 0.88
H8 -2.11 -0.26 -0.25
H9 -0.96 1.66 0.92
H10 1.79 1.57 -0.27
H11 2.04 -1.15 0.54
H12 -0.72 -1.02 1.72

SMILES: N#C[C@@H]1[C@@H]2C=C[C@H]12